# Calculated bond dissociation enthalpies (isolated molecules, 298.15 K, from a machine-learned potential, ±2 kJ/mol)

## CSCCCCC[N+](=O)[O-]

| bond | radicals formed | bond dissociation enthalpy (kJ/mol) |
| --- | --- | --- |
| C-N | [CH2]CCCCSC + O=[N+][O-] | 262.0 |
| C-S | methyl radical ([CH3]) + O=[N+]([O-])CCCCC[S] | 306.5 |
| C-S | C[S] + [CH2]CCCC[N+](=O)[O-] | 306.7 |
| C-C | [CH2]SC + [CH2]CCC[N+](=O)[O-] | 341.6 |
| C-C | [CH2]CSC + [CH2]CC[N+](=O)[O-] | 371.5 |
| C-C | [CH2]CCSC + [CH2]C[N+](=O)[O-] | 380.5 |
| C-C | [CH2]CCCSC + [CH2][N+](=O)[O-] | 381.3 |
| C-H | CS[CH]CCCC[N+](=O)[O-] + hydrogen atom ([H]) | 386.4 |
| C-H | [CH2]SCCCCC[N+](=O)[O-] + hydrogen atom ([H]) | 391.8 |
| C-H | CSCCCC[CH][N+](=O)[O-] + hydrogen atom ([H]) | 404.1 |
| C-H | CSC[CH]CCC[N+](=O)[O-] + hydrogen atom ([H]) | 407.4 |
| C-H | CSCC[CH]CC[N+](=O)[O-] + hydrogen atom ([H]) | 414.4 |
| C-H | CSCCC[CH]C[N+](=O)[O-] + hydrogen atom ([H]) | 416.5 |

## FC(F)(F)CCCCCBr

| bond | radicals formed | bond dissociation enthalpy (kJ/mol) |
| --- | --- | --- |
| C-Br | [CH2]CCCCC(F)(F)F + bromine atom ([Br]) | 298.2 |
| C-C | [CH2]CCC(F)(F)F + [CH2]CBr | 365.6 |
| C-C | [CH2]CCCC(F)(F)F + [CH2]Br | 375.4 |
| C-C | [CH2]CC(F)(F)F + [CH2]CCBr | 377.6 |
| C-C | [CH2]C(F)(F)F + [CH2]CCCBr | 388.4 |
| C-H | FC(F)(F)CCC[CH]CBr + hydrogen atom ([H]) | 402.8 |
| C-H | FC(F)(F)CCCC[CH]Br + hydrogen atom ([H]) | 412.5 |
| C-H | FC(F)(F)C[CH]CCCBr + hydrogen atom ([H]) | 414.8 |
| C-H | FC(F)(F)CC[CH]CCBr + hydrogen atom ([H]) | 416.2 |
| C-C | F[C](F)F + [CH2]CCCCBr | 425.7 |
| C-H | FC(F)(F)[CH]CCCCBr + hydrogen atom ([H]) | 428.6 |
| C-F | fluorine atom ([F]) + F[C](F)CCCCCBr | 535.2 |

## FC(F)(F)CCCCCC1CC1

| bond | radicals formed | bond dissociation enthalpy (kJ/mol) |
| --- | --- | --- |
| C-C | [CH2]CCCC(F)(F)F + [CH2]C1CC1 | 361.3 |
| C-C | [CH2]CCC(F)(F)F + [CH2]CC1CC1 | 373.9 |
| C-C | [CH2]CC(F)(F)F + [CH2]CCC1CC1 | 377.1 |
| C-C | [CH2]C(F)(F)F + [CH2]CCCC1CC1 | 389.9 |
| C-H | FC(F)(F)CCCC[CH]C1CC1 + hydrogen atom ([H]) | 406.6 |
| C-C | [CH2]CCCCC(F)(F)F + [CH]1CC1 | 411.5 |
| C-H | FC(F)(F)CC[CH]CCC1CC1 + hydrogen atom ([H]) | 414.9 |
| C-H | FC(F)(F)CCC[CH]CC1CC1 + hydrogen atom ([H]) | 415.0 |
| C-H | FC(F)(F)C[CH]CCCC1CC1 + hydrogen atom ([H]) | 417.6 |
| C-C | F[C](F)F + [CH2]CCCCC1CC1 | 426.5 |
| C-H | FC(F)(F)[CH]CCCCC1CC1 + hydrogen atom ([H]) | 426.7 |
| C-H | FC(F)(F)CCCCC[C]1CC1 + hydrogen atom ([H]) | 444.7 |
| C-H | FC(F)(F)CCCCCC1[CH]C1 + hydrogen atom ([H]) | 455.7 |
| C-F | fluorine atom ([F]) + F[C](F)CCCCCC1CC1 | 535.2 |

## FC(F)(F)CCCCCS

| bond | radicals formed | bond dissociation enthalpy (kJ/mol) |
| --- | --- | --- |
| C-S | [CH2]CCCCC(F)(F)F + sulfanyl radical ([SH]) | 312.1 |
| C-C | [CH2]CCCC(F)(F)F + [CH2]S | 347.5 |
| S-H | FC(F)(F)CCCCC[S] + hydrogen atom ([H]) | 363.1 |
| C-C | [CH2]CCC(F)(F)F + [CH2]CS | 369.8 |
| C-C | [CH2]CC(F)(F)F + [CH2]CCS | 376.0 |
| C-C | [CH2]C(F)(F)F + [CH2]CCCS | 388.7 |
| C-H | FC(F)(F)CCCC[CH]S + hydrogen atom ([H]) | 393.7 |
| C-H | FC(F)(F)CCC[CH]CS + hydrogen atom ([H]) | 410.5 |
| C-H | FC(F)(F)CC[CH]CCS + hydrogen atom ([H]) | 415.7 |
| C-H | FC(F)(F)C[CH]CCCS + hydrogen atom ([H]) | 417.7 |
| C-C | F[C](F)F + [CH2]CCCCS | 425.6 |
| C-H | FC(F)(F)[CH]CCCCS + hydrogen atom ([H]) | 427.3 |
| C-F | fluorine atom ([F]) + F[C](F)CCCCCS | 535.3 |

## FCCCCCBr

| bond | radicals formed | bond dissociation enthalpy (kJ/mol) |
| --- | --- | --- |
| C-Br | [CH2]CCCCF + bromine atom ([Br]) | 298.8 |
| C-C | [CH2]CCF + [CH2]CBr | 365.5 |
| C-C | [CH2]CCCF + [CH2]Br | 376.0 |
| C-C | [CH2]CF + [CH2]CCBr | 378.2 |
| C-C | [CH2]F + [CH2]CCCBr | 384.1 |
| C-H | FCCC[CH]CBr + hydrogen atom ([H]) | 401.4 |
| C-H | FCCCC[CH]Br + hydrogen atom ([H]) | 412.0 |
| C-H | FCC[CH]CCBr + hydrogen atom ([H]) | 415.4 |
| C-H | F[CH]CCCCBr + hydrogen atom ([H]) | 416.2 |
| C-H | FC[CH]CCCBr + hydrogen atom ([H]) | 417.7 |
| C-F | fluorine atom ([F]) + [CH2]CCCCBr | 473.8 |

## FCCCCCF

| bond | radicals formed | bond dissociation enthalpy (kJ/mol) |
| --- | --- | --- |
| C-C | [CH2]CF + [CH2]CCF | 376.3 |
| C-C | [CH2]F + [CH2]CCCF | 383.4 |
| C-H | FCC[CH]CCF + hydrogen atom ([H]) | 415.9 |
| C-H | F[CH]CCCCF + hydrogen atom ([H]) | 416.2 |
| C-H | FC[CH]CCCF + hydrogen atom ([H]) | 417.1 |
| C-F | fluorine atom ([F]) + [CH2]CCCCF | 472.4 |

## FCCCCCS

| bond | radicals formed | bond dissociation enthalpy (kJ/mol) |
| --- | --- | --- |
| C-S | [CH2]CCCCF + sulfanyl radical ([SH]) | 312.5 |
| C-C | [CH2]CCCF + [CH2]S | 348.0 |
| S-H | FCCCCC[S] + hydrogen atom ([H]) | 363.0 |
| C-C | [CH2]CCF + [CH2]CS | 369.6 |
| C-C | [CH2]CF + [CH2]CCS | 376.4 |
| C-C | [CH2]F + [CH2]CCCS | 384.3 |
| C-H | FCCCC[CH]S + hydrogen atom ([H]) | 393.3 |
| C-H | FCCC[CH]CS + hydrogen atom ([H]) | 409.0 |
| C-H | FC[CH]CCCS + hydrogen atom ([H]) | 414.0 |
| C-H | FCC[CH]CCS + hydrogen atom ([H]) | 416.6 |
| C-H | F[CH]CCCCS + hydrogen atom ([H]) | 416.8 |
| C-F | fluorine atom ([F]) + [CH2]CCCCS | 473.6 |

## N#CCCCCCC1CC1

| bond | radicals formed | bond dissociation enthalpy (kJ/mol) |
| --- | --- | --- |
| C-C | [CH2]C#N + [CH2]CCCC1CC1 | 349.9 |
| C-C | [CH2]CCCC#N + [CH2]C1CC1 | 360.8 |
| C-C | [CH2]CCC#N + [CH2]CC1CC1 | 374.5 |
| C-C | [CH2]CC#N + [CH2]CCC1CC1 | 379.8 |
| C-H | N#C[CH]CCCCC1CC1 + hydrogen atom ([H]) | 387.6 |
| C-H | N#CCCCC[CH]C1CC1 + hydrogen atom ([H]) | 406.7 |
| C-C | [CH2]CCCCC#N + [CH]1CC1 | 411.9 |
| C-H | N#CCC[CH]CCC1CC1 + hydrogen atom ([H]) | 413.9 |
| C-H | N#CCCC[CH]CC1CC1 + hydrogen atom ([H]) | 414.7 |
| C-H | N#CC[CH]CCCC1CC1 + hydrogen atom ([H]) | 419.5 |
| C-H | N#CCCCCC[C]1CC1 + hydrogen atom ([H]) | 444.4 |
| C-H | N#CCCCCCC1[CH]C1 + hydrogen atom ([H]) | 455.0 |
| C-C | [C]#N + [CH2]CCCCC1CC1 | 508.6 |